A molecule relaxed and distorted: computed positions (bohr); atoms in the order of the SMILES, hydrogens last

C=C[C@@H](N/C=C/C(F)(F)F)[N+](=O)[O-]

Relaxed:
C1: at (5.042, 3.265, -1.637)
C2: at (2.580, 3.465, -2.099)
C3: at (0.647, 1.609, -1.184)
N4: at (1.499, 0.029, 0.768)
C5: at (0.013, -1.947, 1.618)
C6: at (-2.107, -2.790, 0.535)
C7: at (-3.453, -5.034, 1.539)
F8: at (-2.363, -5.988, 3.613)
F9: at (-3.557, -6.907, -0.173)
F10: at (-5.851, -4.487, 2.138)
N11: at (-1.664, 3.206, -0.351)
O12: at (-1.832, 3.760, 1.871)
O13: at (-3.105, 3.842, -2.033)
H14: at (5.818, 1.710, -0.566)
H15: at (6.343, 4.654, -2.368)
H16: at (1.837, 4.999, -3.227)
H17: at (-0.112, 0.506, -2.746)
H18: at (2.502, 0.913, 2.122)
H19: at (0.739, -2.871, 3.287)
H20: at (-2.978, -1.935, -1.101)

0.0149 hartree higher:
C1: at (5.042, 3.265, -1.637)
C2: at (2.580, 3.465, -2.099)
C3: at (0.647, 1.609, -1.184)
N4: at (1.499, 0.029, 0.768)
C5: at (0.013, -1.947, 1.618)
C6: at (-2.107, -2.790, 0.535)
C7: at (-3.561, -4.939, 1.332)
F8: at (-2.363, -5.988, 3.613)
F9: at (-3.557, -6.907, -0.173)
F10: at (-5.851, -4.487, 2.138)
N11: at (-1.664, 3.206, -0.351)
O12: at (-1.832, 3.760, 1.871)
O13: at (-3.105, 3.842, -2.033)
H14: at (5.818, 1.710, -0.566)
H15: at (6.343, 4.654, -2.368)
H16: at (1.837, 4.999, -3.227)
H17: at (-0.112, 0.506, -2.746)
H18: at (2.502, 0.913, 2.122)
H19: at (0.739, -2.871, 3.287)
H20: at (-2.978, -1.935, -1.101)